**Bond lengths and angles (computed, gas phase, atoms numbered as in the SMILES, hydrogens last)**

O=C(N[C@@H]1CCCNCC1)n1cccn1:

bond	length (Å)
O1=C2	1.213
C2-N3	1.338
N3-C4	1.462
C4-C5	1.533
C5-C6	1.528
C6-C7	1.520
C7-N8	1.460
N8-C9	1.463
C9-C10	1.525
C2-N11	1.426
N11:C12	1.358
C12:C13	1.371
C13:C14	1.413
C14:N15	1.324
C10-C4	1.532
N15:N11	1.353

angle	value (degrees)
O1-C2-N3	127.4
O1-C2-N11	119.7
N3-C2-N11	112.8
C2-N3-C4	122.6
N3-C4-C5	111.9
N3-C4-C10	109.6
C5-C4-C10	114.8
C4-C5-C6	112.3
C5-C6-C7	115.2
C6-C7-N8	112.7
C7-N8-C9	112.7
N8-C9-C10	113.3
C9-C10-C4	114.3
C2-N11-C12	125.3

O=C(N[C@@H]1CCCO1)[C@H]1CCCOCC1:

bond	length (Å)
O1=C2	1.223
C2-N3	1.357
N3-C4	1.457
C4-C5	1.522
C5-C6	1.525
C6-C7	1.519
C7-O8	1.436
C2-C9	1.515
C9-C10	1.537
C10-C11	1.524
C11-C12	1.519
C12-O13	1.417
O13-C14	1.414
C14-C15	1.525
O8-C4	1.413
C15-C9	1.532

angle	value (degrees)
O1-C2-N3	121.6
O1-C2-C9	122.2
N3-C2-C9	116.2
C2-N3-C4	120.9
N3-C4-C5	112.2
N3-C4-O8	106.9
C5-C4-O8	106.5
C4-C5-C6	101.6
C5-C6-C7	101.1
C6-C7-O8	105.7
C7-O8-C4	109.9
C2-C9-C10	107.1
C2-C9-C15	109.4
C10-C9-C15	111.5

O=C(N[C@H]1CCCO1)N[C@@H]1CCC[C@@H]2CCNCCC[C@H]21:

bond	length (Å)
O1=C2	1.221
C2-N3	1.395
N3-C4	1.446
C4-C5	1.537
C5-C6	1.540
C6-C7	1.522
C7-O8	1.426
C2-N9	1.356
N9-C10	1.450
C10-C11	1.534
C11-C12	1.534
C12-C13	1.522
C13-C14	1.538
C14-C15	1.529
C15-C16	1.528
C16-N17	1.469
N17-C18	1.462
C18-C19	1.523
C19-C20	1.526
C20-C21	1.542
O8-C4	1.422
C21-C10	1.534
C21-C14	1.546

angle	value (degrees)
O1-C2-N3	121.1
O1-C2-N9	124.8
N3-C2-N9	114.0
C2-N3-C4	121.5
N3-C4-C5	110.2
N3-C4-O8	110.7
C5-C4-O8	105.6
C4-C5-C6	104.1
C5-C6-C7	102.8
C6-C7-O8	103.7
C7-O8-C4	106.1
C2-N9-C10	122.5
N9-C10-C11	109.6
N9-C10-C21	111.4

O=C(N[C@H]1CCCO1)N[C@@H]1CCC[C@H]2CCNCCC[C@@H]21:

bond	length (Å)
O1=C2	1.223
C2-N3	1.378
N3-C4	1.462
C4-C5	1.518
C5-C6	1.525
C6-C7	1.522
C7-O8	1.437
C2-N9	1.367
N9-C10	1.457
C10-C11	1.528
C11-C12	1.520
C12-C13	1.520
C13-C14	1.534
C14-C15	1.537
C15-C16	1.526
C16-N17	1.452
N17-C18	1.454
C18-C19	1.531
C19-C20	1.531
C20-C21	1.537
O8-C4	1.412
C21-C10	1.541
C21-C14	1.544

angle	value (degrees)
O1-C2-N3	121.8
O1-C2-N9	122.3
N3-C2-N9	115.9
C2-N3-C4	117.6
N3-C4-C5	111.5
N3-C4-O8	106.8
C5-C4-O8	106.1
C4-C5-C6	101.4
C5-C6-C7	101.6
C6-C7-O8	106.1
C7-O8-C4	109.9
C2-N9-C10	125.8
N9-C10-C11	111.2
N9-C10-C21	110.0

O=C(N[C@@H]1CCCO1)n1cnc([C@@H](O)N2CC[C@H]3CCC[C@H]32)n1:

bond	length (Å)
O1=C2	1.209
C2-N3	1.344
N3-C4	1.453
C4-C5	1.536
C5-C6	1.527
C6-C7	1.519
C7-O8	1.432
C2-N9	1.427
N9:C10	1.352
C10:N11	1.311
N11:C12	1.366
C12-C13	1.501
C13-O14	1.420
C13-N15	1.436
N15-C16	1.459
C16-C17	1.526
C17-C18	1.539
C18-C19	1.531
C19-C20	1.527
C20-C21	1.534
C21-C22	1.536
C12:N23	1.317
O8-C4	1.411
N23:N9	1.359
C22-N15	1.466
C22-C18	1.548

angle	value (degrees)
O1-C2-N3	128.0
O1-C2-N9	119.4
N3-C2-N9	112.6
C2-N3-C4	122.7
N3-C4-C5	113.7
N3-C4-O8	111.8
C5-C4-O8	107.3
C4-C5-C6	103.2
C5-C6-C7	101.6
C6-C7-O8	104.4
C7-O8-C4	109.4
C2-N9-C10	126.8
C2-N9-N23	123.8
C10-N9-N23	109.4

O=C(N[C@@H]1CCCO1)n1cnc([C@H](O)N2CC[C@@H]3CCC[C@@H]32)n1:

bond	length (Å)
O1=C2	1.211
C2-N3	1.337
N3-C4	1.462
C4-C5	1.521
C5-C6	1.525
C6-C7	1.519
C7-O8	1.439
C2-N9	1.427
N9:C10	1.351
C10:N11	1.312
N11:C12	1.367
C12-C13	1.500
C13-O14	1.401
C13-N15	1.451
N15-C16	1.464
C16-C17	1.515
C17-C18	1.533
C18-C19	1.533
C19-C20	1.528
C20-C21	1.528
C21-C22	1.535
C12:N23	1.315
O8-C4	1.405
N23:N9	1.360
C22-N15	1.476
C22-C18	1.556

angle	value (degrees)
O1-C2-N3	127.0
O1-C2-N9	120.0
N3-C2-N9	113.0
C2-N3-C4	120.9
N3-C4-C5	112.1
N3-C4-O8	106.7
C5-C4-O8	106.6
C4-C5-C6	101.4
C5-C6-C7	101.2
C6-C7-O8	105.7
C7-O8-C4	110.0
C2-N9-C10	127.1
C2-N9-N23	123.1
C10-N9-N23	109.8